## Computed electron affinities of radicals (isolated molecules, 298.15 K, machine-learned potential, ±0.02 eV)

radical: anion, electron affinity (eV)
C=CS(=O)(=O)[CH]CCC#N: C=CS(=O)(=O)[CH-]CCC#N, 2.616
C=CS(=O)(=O)CC[CH]C#N: C=CS(=O)(=O)CC[CH-]C#N, 1.930